Reaction thermochemistry (calculated, gas phase, 298.15 K, ±3 kJ/mol)

reaction	type	ΔH (kJ/mol)	Gibbs energy of reaction (kJ/mol)	log10 K
C=Cc1ccnc(NC(C)=O)c1 + C=CC=C ⇌ CC(=O)Nc1cc(C2CC=CCC2)ccn1	Diels-Alder reaction with 1,3-butadiene	-159	-97	16.9
C=Cc1ccnc(NC(C)=O)c1 + C ⇌ C=C + CC(=O)Nc1cc(C)ccn1	exchange of groups with methane	27	21	-3.7
C=Cc1ccnc(NC(C)=O)c1 + ClCl ⇌ C=Cc1cc(Cl)nc(NC(C)=O)c1 + Cl	chlorination of the aromatic ring	-129	-126	22.1
C=Cc1ccnc(NC(C)=O)c1 + Br ⇌ CC(=O)Nc1cc(CCBr)ccn1	addition of hydrogen bromide to the C=C bond	-63	-18	3.1